**Bonds broken and formed (calculated, isolated molecules, 298.15 K, bond dissociation enthalpies in kcal/mol, ±0.6 kcal/mol)**

C=COC(C=CC(C)=O)c1cccs1 + hydrogen sulfide (S) → C=CS + CC(=O)C=CC(O)c1cccs1; broken C-O in C=COC(C=CC(C)=O)c1cccs1 102.2, S-H in hydrogen sulfide (S) 90.9; formed C-S in C=CS 86.2, O-H in CC(=O)C=CC(O)c1cccs1 108.0; ΔH 193.1 - 194.2 = -1.1 kcal/mol